Bonds broken and formed (calculated, isolated molecules, 298.15 K, bond dissociation enthalpies in kJ/mol, from a machine-learned potential, ±2 kJ/mol):

C=CC(CC#N)OC#N + water, O -> N#CO + C=CC(C)OC#N: ΔH 67 kJ/mol
  broken: C-C in C=CC(CC#N)OC#N 497, O-H in water, O 496
  formed: C-O in N#CO 492, C-H in C=CC(C)OC#N 434